**Geometry (computed, isolated molecules, Å, at the energy minimum)**

C=C[C@H](CC#N)N/C=C\C(=C)C, C10H14N2

26
C=C[C@H](CC#N)N/C=C\C(=C)C
H -0.46 -4.31 0.14
C 1.36 1.70 0.22
C -0.90 -2.55 1.18
H 0.64 -2.87 -0.22
C 1.33 1.88 -1.23
H 2.35 3.73 -1.15
H -0.38 0.72 -1.89
C 0.92 0.68 0.98
C -0.20 -3.28 0.32
N -2.90 -0.19 -0.93
C -0.62 -1.10 1.50
H -2.67 -0.74 2.19
C 1.88 2.98 -1.77
H 1.87 3.14 -2.84
H 0.75 1.16 -3.16
H 1.83 2.51 0.76
C -1.94 -0.29 1.51
N 0.36 -0.53 0.61
H 1.17 -0.12 -2.03
C -2.51 -0.23 0.16
C 0.68 0.85 -2.12
H 0.08 -0.59 -0.36
H -1.73 -2.99 1.71
H 1.05 0.77 2.06
H -1.74 0.72 1.84
H -0.22 -1.04 2.51

Rotational constants (GHz): 1.379, 0.552, 0.509

C=C[C@H](CC#N)N/C=C/C(N)=O, C8H11N3O

23
C=C[C@H](CC#N)N/C=C/C(N)=O
N -0.77 1.03 -0.27
C -0.95 -1.26 -1.06
C 1.03 2.70 2.19
H -0.95 2.04 2.20
H -0.95 -3.82 -1.08
H -1.78 -4.08 -2.56
C 0.15 0.78 0.81
H 1.51 -0.17 -0.57
C 1.57 0.54 0.26
N -1.27 -3.46 -1.95
H 1.98 1.47 -0.12
N 3.16 -0.46 2.08
H -0.18 -0.14 1.31
C -1.19 0.06 -1.14
C -1.54 -2.13 -2.10
C 2.47 -0.02 1.27
H -1.78 0.41 -1.97
H 2.05 2.59 1.83
O -2.18 -1.70 -3.04
H -0.91 1.98 -0.55
H 0.85 3.48 2.91
C 0.04 1.90 1.80
H -0.36 -1.71 -0.27

Rotational constants (GHz): 1.664, 0.432, 0.360

C=C[C@H](CC#N)N/C=C\CC#N, C9H11N3

23
C=C[C@H](CC#N)N/C=C\CC#N
H -0.91 -3.55 -0.47
H 1.56 -0.63 0.84
H -1.74 2.13 1.05
H -1.78 -1.76 -2.57
H -0.37 4.06 0.59
C -0.83 -2.18 -2.22
H -0.87 -1.91 1.26
C -0.86 -2.51 -0.75
C -0.67 2.02 0.93
N 2.68 1.48 2.87
C -0.18 0.60 1.05
H -0.65 -3.09 -2.80
N -0.90 -0.21 0.08
H -0.75 0.12 -0.87
C -0.86 -1.59 0.23
C 1.34 0.43 0.88
H 1.15 3.03 0.55
H -0.46 0.23 2.04
H 1.66 0.87 -0.06
N 1.05 -0.43 -2.75
C 0.08 3.09 0.67
C 2.10 1.02 1.98
C 0.23 -1.22 -2.55

Rotational constants (GHz): 1.465, 0.508, 0.504

C=C[C@H](CC#N)N/C=C/CC(=O)O, C9H12N2O2

25
C=C[C@H](CC#N)N/C=C/CC(=O)O
C -2.68 -0.50 2.88
C -1.66 0.12 0.19
H 3.36 0.89 -1.44
H -0.69 -0.48 3.51
C 1.94 0.57 -2.96
C 2.55 0.18 -1.63
H -3.41 -0.38 2.09
C -0.69 -0.06 1.38
N -3.07 2.32 0.40
O 2.88 0.64 -3.93
H -1.08 0.17 -0.74
H -0.13 0.87 1.50
N 0.28 -1.10 1.12
C 1.53 0.16 -0.54
O 0.78 0.79 -3.17
H 2.42 0.89 -4.74
H 1.03 1.09 -0.32
H -2.33 -0.74 0.12
C 1.20 -0.97 0.10
H 3.03 -0.79 -1.76
H -3.07 -0.72 3.86
H -0.08 -2.04 1.25
C -2.45 1.34 0.30
C -1.37 -0.36 2.68
H 1.71 -1.90 -0.15

Rotational constants (GHz): 1.414, 0.367, 0.304

C=C[C@H](CC#N)N/C=C\CC(=O)O, C9H12N2O2

25
C=C[C@H](CC#N)N/C=C\CC(=O)O
H -1.01 2.27 -2.26
C 0.99 -1.60 1.48
C -0.09 1.12 -0.79
H 2.73 0.55 0.77
C 0.68 -0.13 1.15
C 1.92 1.66 2.36
C -0.77 1.27 -1.94
H -1.51 0.46 -3.78
O -3.49 -0.33 -2.56
H -0.14 0.20 1.80
H 1.85 -1.93 0.90
H 2.81 2.25 2.53
H 0.13 -2.23 1.21
C -1.17 0.11 -2.80
H 0.22 1.99 -0.23
H -0.31 -0.86 -0.52
N 0.31 -0.10 -0.26
C 1.26 -1.79 2.90
C -2.27 -0.67 -2.14
C 1.87 0.73 1.41
N 1.47 -1.92 4.03
H -4.12 -0.84 -2.04
H -0.33 -0.57 -2.94
H 1.06 1.86 2.99
O -2.09 -1.51 -1.28

Rotational constants (GHz): 1.441, 0.377, 0.317

C=C[C@H](CC#N)N/C=C/CO, C8H12N2O

23
C=C[C@H](CC#N)N/C=C/CO
H -0.85 -0.85 -0.38
H 1.08 3.80 -0.55
C -0.13 1.24 1.05
N 0.84 -2.35 -2.94
H -0.11 1.83 1.95
H 0.01 -0.43 2.17
N 0.24 -0.08 1.25
H -0.47 1.27 -1.05
H 1.45 0.08 -1.04
C -0.75 3.28 -0.18
C 0.07 -1.06 0.19
C -1.01 -3.28 0.50
H -1.02 -4.28 0.93
C -0.02 -2.43 0.77
C 1.05 -1.73 -1.99
H 0.79 -2.72 1.43
C 1.27 -0.96 -0.77
H -1.69 3.46 -0.71
O 0.22 4.01 -0.93
C -0.45 1.82 -0.12
H 2.16 -1.32 -0.26
H -1.82 -3.01 -0.16
H -0.85 3.69 0.83

Rotational constants (GHz): 1.606, 0.547, 0.445